Computed conformers of C=CCc1ccc(CN)cc1 (gas phase, atoms numbered as in the SMILES, hydrogens last, machine-learned potential, ±0.1 kcal/mol)

conformer,shape,energy above the lowest (kcal/mol)
1,C1-C2-C3-C4 0°; C2-C3-C4-C5 89°; C6-C7-C8-N9 88°; C7-C8-N9-H21 58°,0.00
2,C1-C2-C3-C4 0°; C2-C3-C4-C5 -89°; C6-C7-C8-N9 88°; C7-C8-N9-H21 -58°,0.02
3,C1-C2-C3-C4 0°; C2-C3-C4-C5 -91°; C6-C7-C8-N9 -131°; C7-C8-N9-H21 64°,0.10
4,C1-C2-C3-C4 120°; C2-C3-C4-C5 -65°; C6-C7-C8-N9 -84°; C7-C8-N9-H21 -56°,0.14
5,C1-C2-C3-C4 121°; C2-C3-C4-C5 -67°; C6-C7-C8-N9 92°; C7-C8-N9-H21 -56°,0.15